Enthalpies of homolysis, calculated (isolated molecules, 298.15 K, some bonds left out, machine-learned potential, ±0.7 kcal/mol)

CN(C)c1cnc(P(C)C)c(C=NO)c1:

bond  radicals formed                                        enthalpy of homolysis (kcal/mol)
C-H   CN(C)c1[c]c(C=NO)c(P(C)C)nc1 + hydrogen atom ([H])     111.9
C-C   CN(C)c1c[c]c(P(C)C)nc1 + [CH]=NO                       111.3
C-H   CN(C)c1[c]nc(P(C)C)c(C=NO)c1 + hydrogen atom ([H])     103.7
C-H   CN(C)c1cnc(P(C)C)c([C]=NO)c1 + hydrogen atom ([H])     103.4
C-H   [CH2]P(C)c1ncc(N(C)C)cc1C=NO + hydrogen atom ([H])     98.3
C-N   C[N]C + CP(C)c1nc[c]cc1C=NO                            95.9
C-H   [CH2]N(C)c1cnc(P(C)C)c(C=NO)c1 + hydrogen atom ([H])   90.5
O-H   CN(C)c1cnc(P(C)C)c(C=N[O])c1 + hydrogen atom ([H])     82.9
C-P   CN(C)c1cn[c]c(C=NO)c1 + C[P]C                          81.2
C-N   methyl radical ([CH3]) + C[N]c1cnc(P(C)C)c(C=NO)c1     70.9
C-P   C[P]c1ncc(N(C)C)cc1C=NO + methyl radical ([CH3])       70.3
N-O   CN(C)c1cnc(P(C)C)c(C=[N])c1 + hydroxyl radical ([OH])  62.2

CN(C)c1cnc(SCC2(Sc3ccccc3)CCNO2)nn1:

bond  radicals formed                                                enthalpy of homolysis (kcal/mol)
C-H   CN(C)c1cnc(SCC2(Sc3[c]cccc3)CCNO2)nn1 + hydrogen atom ([H])    113.6
C-H   CN(C)c1cnc(SCC2(Sc3cc[c]cc3)CCNO2)nn1 + hydrogen atom ([H])    112.8
C-H   CN(C)c1cnc(SCC2(Sc3c[c]ccc3)CCNO2)nn1 + hydrogen atom ([H])    112.3
C-H   CN(C)c1[c]nc(SCC2(Sc3ccccc3)CCNO2)nn1 + hydrogen atom ([H])    101.5
C-H   CN(C)c1cnc(SCC2(Sc3ccccc3)[CH]CNO2)nn1 + hydrogen atom ([H])   98.9
C-N   C[N]C + [c]1cnc(SCC2(Sc3ccccc3)CCNO2)nn1                       97.6
C-H   CN(C)c1cnc(S[CH]C2(Sc3ccccc3)CCNO2)nn1 + hydrogen atom ([H])   97.4
C-H   CN(C)c1cnc(SCC2(Sc3ccccc3)C[CH]NO2)nn1 + hydrogen atom ([H])   96.5
C-H   [CH2]N(C)c1cnc(SCC2(Sc3ccccc3)CCNO2)nn1 + hydrogen atom ([H])  90.8
C-S   CN(C)c1cnc(SCC2([S])CCNO2)nn1 + phenyl radical ([c]1ccccc1)    89.4
C-S   CN(C)c1cn[c]nn1 + [S]CC1(Sc2ccccc2)CCNO1                       88.2
N-H   CN(C)c1cnc(SCC2(Sc3ccccc3)CC[N]O2)nn1 + hydrogen atom ([H])    82.6
C-C   [CH2]Sc1ncc(N(C)C)nn1 + c1ccc(S[C]2CCNO2)cc1                   79.9
C-S   CN(C)c1cnc([S])nn1 + [CH2]C1(Sc2ccccc2)CCNO1                   74.3
C-N   methyl radical ([CH3]) + C[N]c1cnc(SCC2(Sc3ccccc3)CCNO2)nn1    72.7
C-S   CN(C)c1cnc(SC[C]2CCNO2)nn1 + [S]c1ccccc1                       64.6

CN(C)c1cnc2c(c1)CC([N+](=O)[O-])OC2NCc1ccccc1:

bond  radicals formed                                                           enthalpy of homolysis (kcal/mol)
C-H   CN(C)c1cnc2c(c1)CC([N+](=O)[O-])OC2NCc1[c]cccc1 + hydrogen atom ([H])     113.0
C-H   CN(C)c1cnc2c(c1)CC([N+](=O)[O-])OC2NCc1cc[c]cc1 + hydrogen atom ([H])     112.7
C-H   CN(C)c1cnc2c(c1)CC([N+](=O)[O-])OC2NCc1c[c]ccc1 + hydrogen atom ([H])     112.3
C-H   CN(C)c1[c]c2c(nc1)C(NCc1ccccc1)OC([N+](=O)[O-])C2 + hydrogen atom ([H])   111.7
C-H   CN(C)c1[c]nc2c(c1)CC([N+](=O)[O-])OC2NCc1ccccc1 + hydrogen atom ([H])     105.6
C-C   [CH2]NC1OC([N+](=O)[O-])Cc2cc(N(C)C)cnc21 + phenyl radical ([c]1ccccc1)   97.7
C-N   C[N]C + O=[N+]([O-])C1Cc2c[c]cnc2C(NCc2ccccc2)O1                          96.5
N-H   CN(C)c1cnc2c(c1)CC([N+](=O)[O-])OC2[N]Cc1ccccc1 + hydrogen atom ([H])     96.3
C-H   [CH2]N(C)c1cnc2c(c1)CC([N+](=O)[O-])OC2NCc1ccccc1 + hydrogen atom ([H])   90.6
C-H   CN(C)c1cnc2c(c1)[CH]C([N+](=O)[O-])OC2NCc1ccccc1 + hydrogen atom ([H])    88.7
C-H   CN(C)c1cnc2c(c1)C[C]([N+](=O)[O-])OC2NCc1ccccc1 + hydrogen atom ([H])     88.2
C-H   CN(C)c1cnc2c(c1)CC([N+](=O)[O-])OC2N[CH]c1ccccc1 + hydrogen atom ([H])    87.5
C-H   CN(C)c1cnc2c(c1)CC([N+](=O)[O-])O[C]2NCc1ccccc1 + hydrogen atom ([H])     80.7
C-N   CN(C)c1cnc2c(c1)CC([N+](=O)[O-])O[CH]2 + [NH]Cc1ccccc1                    74.4
C-N   CN(C)c1cnc2c(c1)CC([N+](=O)[O-])OC2[NH] + benzyl radical ([CH2]c1ccccc1)  72.9
C-N   methyl radical ([CH3]) + C[N]c1cnc2c(c1)CC([N+](=O)[O-])OC2NCc1ccccc1     70.6

CN(C)c1cncn1C:

bond  radicals formed                            enthalpy of homolysis (kcal/mol)
C-H   CN(C)c1[c]ncn1C + hydrogen atom ([H])      116.8
C-H   CN(C)c1cn[c]n1C + hydrogen atom ([H])      115.7
C-N   C[N]C + Cn1[c]cnc1                         101.3
C-H   [CH2]n1cncc1N(C)C + hydrogen atom ([H])    94.3
C-H   [CH2]N(C)c1cncn1C + hydrogen atom ([H])    93.5
C-N   CN(C)C1=CN=C[N]1 + methyl radical ([CH3])  61.5
C-N   methyl radical ([CH3]) + C[N]c1cncn1C      60.9